Calculated torsional profiles (isolated molecules, the rest relaxed at each angle, atoms numbered as in the SMILES, hydrogens last, from a machine-learned potential, ±0.1 kcal/mol):

O=C1C=CC(=O)C(S)=C1:

C5-C7-S8-H12 angle (degrees): energy (kcal/mol)
0: 0.0
15: 0.4
30: 1.4
45: 2.9
60: 4.5
75: 6.1
90: 7.2
105: 7.5
120: 6.7
135: 5.3
150: 3.7
165: 2.4
180: 2.0
195: 2.4
210: 3.7
225: 5.3
240: 6.7
255: 7.5
270: 7.2
285: 6.1
300: 4.5
315: 2.9
330: 1.4
345: 0.4

C[Si](C)(C)[C@@H]1CC(=O)N1:

C1-Si2-C5-C6 angle (degrees): energy (kcal/mol)
0: 1.7
15: 0.9
30: 0.2
45: 0.0
60: 0.3
75: 1.1
90: 1.9
105: 2.2
120: 1.7
135: 0.9
150: 0.2
165: 0.0
180: 0.3
195: 1.1
210: 1.9
225: 2.2
240: 1.7
255: 0.8
270: 0.2
285: 0.0
300: 0.3
315: 1.1
330: 2.0
345: 2.2

N#CC/C=C/[N+](=O)[O-]:

C2-C3-C4-C5 angle (degrees): energy (kcal/mol)
0: 0.0
15: 0.3
30: 1.2
45: 2.3
60: 3.0
75: 2.9
90: 2.3
105: 1.6
120: 1.3
135: 1.4
150: 1.9
165: 2.6
180: 2.9
195: 2.6
210: 1.9
225: 1.4
240: 1.3
255: 1.6
270: 2.3
285: 2.9
300: 3.0
315: 2.3
330: 1.2
345: 0.3

CO[SiH2]C1CCC1:

C1-O2-Si3-C4 angle (degrees): energy (kcal/mol)
0: 3.7
15: 3.2
30: 2.5
45: 1.7
60: 1.1
75: 1.0
90: 1.1
105: 1.2
120: 1.3
135: 1.0
150: 0.5
165: 0.2
180: 0.0
195: 0.2
210: 0.5
225: 1.0
240: 1.3
255: 1.2
270: 1.1
285: 1.0
300: 1.1
315: 1.7
330: 2.5
345: 3.2